## Geometry of CC(=O)OCO/C=C\c1ccc(F)cc1, C11H11FO3 (calculated, isolated molecules, Å, at the energy minimum)

26
CC(=O)OCO/C=C\c1ccc(F)cc1
H -2.6430 1.4560 1.9351
H 3.5728 -0.3265 1.2299
H 2.4665 1.5135 0.3543
H -1.9421 1.4061 -2.4760
H -0.0663 -1.0747 -0.9041
C 2.8207 -1.0140 0.8663
C -2.8346 1.1363 -0.1466
C 0.8901 -2.7817 -0.0526
H -3.8929 2.4301 1.1748
H 0.8576 2.7176 -0.8734
C 2.9484 -2.3669 1.1487
C 1.9735 -3.2279 0.6815
C 0.7947 1.6374 -0.8095
O -2.0260 2.1546 -0.5535
H -4.1670 0.6853 1.4390
C 0.7777 -1.4261 -0.3329
C -1.3097 1.9080 -1.7526
O -0.2228 1.0676 -1.5229
F 2.0830 -4.5403 0.9509
O -3.0122 0.1404 -0.7917
H 0.1484 -3.4875 -0.3955
H 3.7797 -2.7532 1.7190
C 1.7424 -0.5162 0.1242
C 1.6829 0.9273 -0.1075
H -0.9864 2.8904 -2.0933
C -3.4352 1.4442 1.1884

Rotational constants (GHz): 1.071, 0.288, 0.253